Calculated conformers of N#CCCC(=O)O/N=C\CN (gas phase, atoms numbered as in the SMILES, hydrogens last, ±0.1 kcal/mol)

conformer	shape	energy above the lowest (kcal/mol)
1	C2-C3-C4-C5 63°; C3-C4-C5-O6 79°; C4-C5-O7-N8 174°; C5-O7-N8-C9 -172°; N8-C9-C10-N11 87°	0.00
2	C2-C3-C4-C5 63°; C3-C4-C5-O6 74°; C4-C5-O7-N8 176°; C5-O7-N8-C9 -170°; N8-C9-C10-N11 82°	0.00
3	C2-C3-C4-C5 72°; C3-C4-C5-O6 6°; C4-C5-O7-N8 0°; C5-O7-N8-C9 -179°; N8-C9-C10-N11 -68°	0.08
4	C2-C3-C4-C5 180°; C3-C4-C5-O6 -2°; C4-C5-O7-N8 179°; C5-O7-N8-C9 -177°; N8-C9-C10-N11 -72°	0.22
5	C2-C3-C4-C5 71°; C3-C4-C5-O6 7°; C4-C5-O7-N8 -2°; C5-O7-N8-C9 177°; N8-C9-C10-N11 -101°	0.61